# Bonds broken and formed (computed, gas phase, 298.15 K, bond dissociation enthalpies in kJ/mol, from a machine-learned potential, ±2 kJ/mol)

O=[N+]([O-])c1c[nH]c2cc(F)ccc12 + F -> FF + O=[N+]([O-])c1c[nH]c2ccccc12; broken F-C in O=[N+]([O-])c1c[nH]c2cc(F)ccc12 528.1, F-H in F 570.3; formed F-F in FF 160.4, C-H in O=[N+]([O-])c1c[nH]c2ccccc12 473.9; ΔH 1098.4 - 634.3 = 464.1 kJ/mol

CCC(C)CC(C)(C)C + Br -> CBr + CCC(C)CC(C)C; broken C-C in CCC(C)CC(C)(C)C 355.4, Br-H in Br 364.7; formed C-Br in CBr 293.5, C-H in CCC(C)CC(C)C 403.0; ΔH 720.1 - 696.5 = 23.6 kJ/mol

C#Cc1cncc(O)n1 + CCl -> C + C#Cc1nc(O)cnc1Cl; broken H-C in C#Cc1cncc(O)n1 461.4, C-Cl in CCl 349.7; formed H-C in C 438.0, C-Cl in C#Cc1nc(O)cnc1Cl 389.3; ΔH 811.1 - 827.3 = -16.2 kJ/mol